# Bond lengths and angles (calculated, isolated molecules, atoms numbered as in the SMILES, hydrogens last)

## COc1ccc([C@@](N)(O)C[S@](C)=O)cc1

bond: length (Å)
C1-O2: 1.414
O2-C3: 1.360
C3:C4: 1.392
C4:C5: 1.394
C5:C6: 1.390
C6-C7: 1.516
C7-N8: 1.451
C7-O9: 1.414
C7-C10: 1.542
C10-S11: 1.809
S11-C12: 1.791
S11=O13: 1.497
C6:C14: 1.396
C14:C15: 1.385
C15:C3: 1.395

angle: value (degrees)
C1-O2-C3: 116.9
O2-C3-C4: 124.4
O2-C3-C15: 115.8
C4-C3-C15: 119.7
C3-C4-C5: 119.4
C4-C5-C6: 121.3
C5-C6-C7: 120.4
C5-C6-C14: 118.7
C7-C6-C14: 120.9
C6-C7-N8: 109.2
C6-C7-O9: 107.5
C6-C7-C10: 108.1
N8-C7-O9: 113.9
N8-C7-C10: 109.0

## COC(=O)c1occc1S(C)(=O)=O

bond: length (Å)
C1-O2: 1.435
O2-C3: 1.331
C3=O4: 1.206
C3-C5: 1.471
C5:O6: 1.353
O6:C7: 1.356
C7:C8: 1.356
C8:C9: 1.426
C9-S10: 1.762
S10-C11: 1.759
S10=O12: 1.428
S10=O13: 1.433
C9:C5: 1.368

angle: value (degrees)
C1-O2-C3: 114.1
O2-C3-O4: 125.0
O2-C3-C5: 112.0
O4-C3-C5: 123.0
C3-C5-O6: 118.4
C3-C5-C9: 131.7
O6-C5-C9: 109.8
C5-O6-C7: 107.1
O6-C7-C8: 111.0
C7-C8-C9: 105.6
C8-C9-S10: 122.8
C8-C9-C5: 106.5
S10-C9-C5: 130.5
C9-S10-C11: 104.6